Computed tautomers (isolated molecules, 298.15 K, from a machine-learned potential, ±0.014 eV):

| tautomer A | tautomer B | ΔH (A to B) (eV) | ΔG (A to B) (eV) | B at equilibrium (%) |
| --- | --- | --- | --- | --- |
| NC1=COC1O | NC1COC1=O | -1.383 | -1.372 | >99 |
| N=C1COC1O | NC1COC1=O | -1.008 | -1.007 | >99 |
| NC1=C(O)OC1 | NC1COC1=O | -1.412 | -1.357 | >99 |
| N=C(O)CC(N)CO | NC(=O)CC(N)CO | -0.539 | -0.524 | >99 |
| NC(O)=CC(N)CO | NC(=O)CC(N)CO | -0.830 | -0.828 | >99 |
| CC=CC(O)=CO | C=CCC(=O)CO | -0.148 | -0.156 | >99 |
| C=CCC(O)C=O | C=CCC(=O)CO | -0.145 | -0.156 | >99 |
| CC=CC(O)C=O | C=CCC(=O)CO | -0.076 | -0.070 | 94 |
| CC=CC(=O)CO | C=CCC(=O)CO | 0.209 | 0.212 | <1 |
| NC(O)=COCF | NC(=O)COCF | -1.034 | -1.041 | >99 |
| N=C(O)COCF | NC(=O)COCF | -0.525 | -0.546 | >99 |
| CCN=C(O)OCCO | CCNC(=O)OCCO | -0.813 | -0.831 | >99 |
| N#CCC(S)=CBr | N#CCC(=S)CBr | 0.018 | 0.026 | 26 |
| N#CC=C(S)CBr | N#CCC(=S)CBr | 0.137 | 0.141 | <1 |
| OC(O)=CC(O)=C(F)F | O=C(O)CC(=O)C(F)F | -1.372 | -1.377 | >99 |
| O=C(O)CC(O)=C(F)F | O=C(O)CC(=O)C(F)F | -0.550 | -0.568 | >99 |
| O=C(C=C(O)O)C(F)F | O=C(O)CC(=O)C(F)F | -0.159 | -0.207 | >99 |
| O=C(O)C=C(O)C(F)F | O=C(O)CC(=O)C(F)F | 0.147 | 0.103 | 2 |
| NCCC(=O)CS | NCCC(O)=CS | 0.245 | 0.280 | <1 |
| NCCC(O)C=S | NCCC(O)=CS | -0.346 | -0.328 | >99 |
| NCC=C(O)CS | NCCC(O)=CS | -0.212 | -0.179 | >99 |
| O=C1CC=C(O)S1 | Oc1ccc(O)s1 | 0.401 | 0.394 | <1 |
| O=C1CCC(=O)S1 | Oc1ccc(O)s1 | 1.139 | 1.117 | <1 |
| OCC=C(O)CB(O)O | O=C(CCO)CB(O)O | -0.410 | -0.445 | >99 |
| OCCC(O)=CB(O)O | O=C(CCO)CB(O)O | -0.308 | -0.316 | >99 |
| OC(O)=C1CCCC1S | O=C(O)C1CCCC1S | -0.867 | -0.877 | >99 |